## Conformers of CO[C@](O)(Cc1ccncc1)C1CCC1 (computed, gas phase, atoms numbered as in the SMILES, hydrogens last, ±0.1 kcal/mol)

conformer	shape	relative energy (kcal/mol)
1	C1-O2-C3-O4 -62°; O2-C3-O4-H19 -64°; O2-C3-C5-C6 66°; C3-C5-C6-C7 -83°; O2-C3-C12-C13 -80°	0.00
2	C1-O2-C3-O4 61°; O2-C3-O4-H19 69°; O2-C3-C5-C6 -168°; C3-C5-C6-C7 -72°; O2-C3-C12-C13 -52°	0.24
3	C1-O2-C3-O4 55°; O2-C3-O4-H19 67°; O2-C3-C5-C6 -69°; C3-C5-C6-C7 -111°; O2-C3-C12-C13 -63°	0.79
4	C1-O2-C3-O4 61°; O2-C3-O4-H19 64°; O2-C3-C5-C6 -167°; C3-C5-C6-C7 106°; O2-C3-C12-C13 -162°	1.07